# Calculated conformers of NC(=O)C(=O)/C=C/[C@@H](O)CO (gas phase, atoms numbered as in the SMILES, hydrogens last, ±0.4 kJ/mol)

conformer  shape                                                                                                                        relative energy (kJ/mol)
1          H12-N1-C2-O3 178°; N1-C2-C4-O5 3°; C2-C4-C6-C7 -179°; C6-C7-C8-O9 -6°; C7-C8-O9-H17 -70°                                     0.0
2          H12-N1-C2-O3 -179°; N1-C2-C4-O5 -1°; C2-C4-C6-C7 -179°; C6-C7-C8-O9 -2°; C7-C8-O9-H17 169°; hydrogen bond O9-H···O11 2.24 Å  0.9
3          H12-N1-C2-O3 -180°; N1-C2-C4-O5 0°; C2-C4-C6-C7 178°; C6-C7-C8-O9 126°; C7-C8-O9-H17 -68°                                    2.0
4          H12-N1-C2-O3 0°; N1-C2-C4-O5 4°; C2-C4-C6-C7 178°; C6-C7-C8-O9 -6°; C7-C8-O9-H17 -52°                                        2.9
5          H12-N1-C2-O3 0°; N1-C2-C4-O5 -1°; C2-C4-C6-C7 -179°; C6-C7-C8-O9 119°; C7-C8-O9-H17 -52°                                     3.2